## Bond dissociation enthalpies, computed (gas phase, 298.15 K, from a machine-learned potential, ±1.7 kJ/mol)

### [O-][N+]#CCCO

bond: radicals formed | bond dissociation enthalpy (kJ/mol)
O-H: [O]CCC#[N+][O-] + [H] (hydrogen atom) | 444
C-C: [C]#[N+][O-] + [CH2]CO | 405
C-H: [O-][N+]#CC[CH]O + [H] (hydrogen atom) | 404
C-O: [CH2]CC#[N+][O-] + [OH] (hydroxyl radical) | 400
C-H: [O-][N+]#C[CH]CO + [H] (hydrogen atom) | 369
C-C: [CH2]C#[N+][O-] + [CH2]O | 308

### [O-][N+]#CS

C-S: [C]#[N+][O-] + [SH] (sulfanyl radical) | 323
S-H: [O-][N+]#C[S] + [H] (hydrogen atom) | 296

### [O-][N+]#C[SiH3]

C-Si: [C]#[N+][O-] + [SiH3] | 436
Si-H: [O-][N+]#C[SiH2] + [H] (hydrogen atom) | 378

### [O-][N+]#Cc1ccc(F)cc1

C-F: [O-][N+]#Cc1cc[c]cc1 + [F] (fluorine atom) | 529
C-H: [O-][N+]#Cc1c[c]c(F)cc1 + [H] (hydrogen atom) | 484
C-H: [O-][N+]#Cc1[c]cc(F)cc1 + [H] (hydrogen atom) | 480
C-C: [C]#[N+][O-] + Fc1cc[c]cc1 | 465